Calculated geometry (gas phase, Å, at the energy minimum):

29
C8H11F2N5O2S
N 3.402 -3.237 -3.589
F -2.057 -0.882 3.967
C -2.349 -0.196 2.835
H -1.463 -0.216 -0.106
O 2.352 -2.745 -4.366
H -0.275 2.021 -0.600
H -0.635 -0.996 1.917
H 0.857 -1.328 -4.050
C 0.185 2.250 1.512
H -2.831 0.738 3.108
C -1.352 0.592 0.621
C 1.702 -1.831 -3.626
H -0.562 3.032 1.612
C -0.099 1.405 0.282
C 2.334 -1.768 -2.429
H 2.811 -1.117 -0.559
F -3.241 -0.957 2.132
C 1.096 -0.114 -1.185
N 2.117 -1.030 -1.280
N -2.496 1.500 0.651
H 1.183 2.682 1.495
N 1.039 0.552 0.006
S 0.064 1.088 2.904
H -2.549 1.994 -0.232
O 0.323 0.088 -2.106
H -3.355 0.971 0.725
H 1.517 0.175 0.810
N 3.375 -2.658 -2.465
C -1.096 -0.013 2.015

Structure: N[C@H]1[C@H](NC(=O)Nc2conn2)CS[C@H]1C(F)F